Relaxed molecules: calculated positions (Å); atoms in no particular order

atom x y z
C1 0.476 1.661 -1.147
H2 2.546 -0.140 0.359
H3 -2.557 -3.103 0.181
H4 2.425 2.257 -0.703
C5 -1.699 -2.530 -0.138
H6 -1.146 0.440 -1.829
Br7 -2.113 1.822 -0.046
C8 -0.297 -0.465 -0.059
C9 -0.676 0.752 -0.900
H10 -0.048 0.684 1.734
H11 -2.158 -0.870 1.050
H12 0.748 -0.885 1.779
C13 0.537 -0.025 1.143
H14 2.314 1.151 1.510
H15 0.360 2.399 -1.929
H16 0.343 -1.066 -0.716
H17 -1.032 -2.992 -0.856
C18 -1.471 -1.305 0.334
C19 1.835 0.627 0.680
C20 1.612 1.588 -0.448

Bonds of each atom but hydrogen, with their lengths:
C1: C9 1.488, H15 1.081, C20 1.336
C5: H3 1.080, H17 1.083, C18 1.332
Br7: C9 1.985
C8: C9 1.527, C13 1.528, H16 1.097, C18 1.496
C9: C1 1.488, H6 1.087, Br7 1.985, C8 1.527
C13: C8 1.528, H10 1.093, H12 1.090, C19 1.525
C18: C5 1.332, C8 1.496, H11 1.083
C19: H2 1.094, C13 1.525, H14 1.092, C20 1.499
C20: C1 1.336, H4 1.083, C19 1.499

Double bonds: C1=C20, C5=C18

SMILES: C=C[C@@H]1CCC=C[C@@H]1Br

Atoms in the order of the SMILES: C5, C18, C8, C13, C19, C20, C1, C9, Br7

atom x y z
C1 0.374 -1.363 2.236
C2 -0.860 0.847 -2.013
C3 -0.020 1.590 0.541
O4 1.727 3.135 -2.824
C5 1.574 -1.995 -0.896
H6 1.426 2.833 -0.474
H7 0.717 -3.436 1.850
H8 -2.776 -0.103 1.454
C9 -1.482 0.320 -0.892
H10 -1.162 0.576 -3.012
C11 0.181 1.745 -1.828
H12 1.705 -1.786 -1.930
H13 -2.288 -0.392 -1.012
C14 -1.082 -1.337 1.747
C15 0.612 2.132 -0.570
C16 1.443 -2.260 0.272
O17 -1.645 -2.378 1.508
O18 0.763 -0.526 3.012
C19 -1.070 0.686 0.391
H20 0.312 1.862 1.534
H21 2.178 -2.492 2.243
C22 1.235 -2.489 1.700
O23 0.503 1.889 -4.105
C24 -1.705 0.030 1.592
H25 -1.511 0.615 2.489
N26 0.854 2.300 -3.008

Bonds of each atom but hydrogen, with their lengths:
C1: C14 1.536, O18 1.206, C22 1.515
C2: C9 1.386, H10 1.078, C11 1.387
C3: C15 1.388, C19 1.394, H20 1.082
O4: N26 1.222
C5: H12 1.063, C16 1.205
C9: C2 1.386, H13 1.082, C19 1.396
C11: C2 1.387, C15 1.385, N26 1.467
C14: C1 1.536, O17 1.207, C24 1.510
C15: C3 1.388, H6 1.079, C11 1.385
C16: C5 1.205, C22 1.461
O17: C14 1.207
O18: C1 1.206
C19: C3 1.394, C9 1.396, C24 1.509
C22: C1 1.515, H7 1.090, C16 1.461, H21 1.088
O23: N26 1.223
C24: H8 1.088, C14 1.510, C19 1.509, H25 1.088
N26: O4 1.222, C11 1.467, O23 1.223

Double bonds: C1=O18, O4=N26, C14=O17
Triple bond: C5#C16
Aromatic bonds: C2:C9, C2:C11, C3:C15, C3:C19, C9:C19, C11:C15

SMILES: C#CCC(=O)C(=O)Cc1ccc([N+](=O)[O-])cc1

Atoms in the order of the SMILES: C5, C16, C22, C1, O18, C14, O17, C24, C19, C9, C2, C11, N26, O4, O23, C15, C3

atom x y z
H1 0.526 0.414 1.999
H2 2.188 -3.521 0.802
C3 -1.766 2.521 3.344
H4 -0.995 -1.354 -3.789
C5 0.244 -2.476 -2.529
H6 -0.564 0.937 4.153
C7 -2.088 3.244 2.200
H8 0.131 2.434 -1.075
O9 1.669 -3.738 -1.196
C10 1.221 -2.496 -1.422
H11 -2.814 4.043 2.251
H12 2.913 -4.881 -0.101
C13 -0.311 -1.336 -2.949
H14 -2.240 2.754 4.287
O15 0.667 0.787 -3.071
H16 3.491 -3.210 -0.356
H17 -1.719 3.517 0.104
H18 0.018 -3.420 -3.004
C19 0.110 1.569 -0.413
C20 2.631 -3.836 -0.139
H21 1.142 1.254 -0.259
C22 -0.211 1.206 2.055
O23 1.581 -1.527 -0.794
C24 -0.824 1.500 3.267
H25 -0.697 -0.442 -0.443
C26 -1.471 2.946 0.990
H27 -1.668 0.725 -1.318
C28 -0.002 0.030 -2.403
C29 -0.526 1.925 0.902
C30 -0.637 0.428 -1.095

Bonds of each atom but hydrogen, with their lengths:
C3: C7 1.391, H14 1.081, C24 1.391
C5: C10 1.477, C13 1.336, H18 1.081
C7: C3 1.391, H11 1.081, C26 1.391
O9: C10 1.340, C20 1.433
C10: C5 1.477, O9 1.340, O23 1.210
C13: H4 1.083, C5 1.336, C28 1.503
O15: C28 1.211
C19: H8 1.089, H21 1.090, C29 1.503, C30 1.525
C20: H2 1.087, O9 1.433, H12 1.083, H16 1.086
C22: H1 1.083, C24 1.390, C29 1.395
O23: C10 1.210
C24: C3 1.391, H6 1.081, C22 1.390
C26: C7 1.391, H17 1.083, C29 1.394
C28: C13 1.503, O15 1.211, C30 1.507
C29: C19 1.503, C22 1.395, C26 1.394
C30: C19 1.525, H25 1.089, H27 1.096, C28 1.507

Double bonds: C5=C13, C10=O23, O15=C28
Aromatic bonds: C3:C7, C3:C24, C7:C26, C22:C24, C22:C29, C26:C29

C5=C13 Z: C10 and C28 on the same side

SMILES: COC(=O)/C=C\C(=O)CCc1ccccc1

Atoms in the order of the SMILES: C20, O9, C10, O23, C5, C13, C28, O15, C30, C19, C29, C22, C24, C3, C7, C26